Geometry (calculated, isolated molecules, Å, at the energy minimum):

35
C14H18O2S
C 1.39 4.07 -0.38
C -0.72 -3.81 1.13
C 0.01 -2.78 -1.15
H 0.79 3.57 -1.15
H -0.22 3.07 2.28
C -1.30 -0.64 -1.35
C -0.17 3.48 1.27
H 3.16 2.93 -0.78
H 3.06 4.46 -1.66
O 1.18 3.43 0.87
C -0.23 -1.34 -0.78
S -0.64 -5.50 -0.59
H 1.06 5.11 -0.32
H -1.96 -3.47 -0.63
C -0.77 1.30 -0.02
C 0.56 -0.70 0.17
O -2.16 3.21 0.02
C -1.12 2.70 0.37
H 1.04 -3.06 -0.92
C 2.86 3.97 -0.71
H -2.03 -5.56 1.42
C 0.30 0.61 0.55
H 3.45 4.46 0.07
H -1.36 -3.18 1.75
H -1.92 -1.12 -2.09
H 1.39 -1.23 0.61
H -0.54 4.51 1.30
C -1.57 0.66 -0.97
H 0.32 -3.61 1.38
H -2.40 1.21 -1.40
H -0.14 -2.92 -2.22
H 0.94 1.10 1.27
C -0.99 -5.32 1.21
H -0.33 -5.90 1.85
C -0.92 -3.70 -0.39
SMILES: CCOCC(=O)c1ccc(C[C@@H]2CCS2)cc1

22
C7H10N2O2S
H 1.66 1.32 -1.48
H 2.07 -0.99 2.82
O -3.73 0.04 -0.99
C 0.93 1.75 -0.80
H 1.40 2.58 -0.27
C -1.53 -0.55 -0.93
C -1.76 -1.76 -1.65
H 0.68 -1.57 1.91
O -2.30 1.49 -0.23
H 2.18 1.06 1.43
H -2.71 -2.05 -2.05
S 0.59 -1.80 -1.07
C 1.21 -0.67 2.24
C 1.64 0.19 1.06
C 0.47 0.70 0.22
H -0.26 1.16 0.87
H 0.54 -0.12 2.90
C -0.23 -0.41 -0.52
N -0.70 -2.52 -1.81
H 0.09 2.13 -1.37
N -2.60 0.39 -0.70
H 2.35 -0.35 0.43
SMILES: CC[C@@H](C)c1sncc1[N+](=O)[O-]

22
C8H12O2
H -3.15 1.14 -0.06
H -0.70 0.22 1.59
H -2.98 1.22 1.75
C -2.73 0.71 0.83
C 1.22 0.36 -2.20
C 0.64 0.39 -0.82
C -2.53 -0.77 0.88
H 2.49 1.17 -0.08
H 2.02 -0.38 -2.26
H -2.65 -1.28 1.82
C 1.60 0.67 0.31
H -1.30 -0.01 -1.45
O 1.70 -1.00 2.06
H 1.66 1.33 -2.45
C 2.04 -0.62 0.97
H 0.47 0.12 -2.94
C -0.66 0.17 -0.59
C -1.33 0.13 0.72
H -2.83 -1.35 0.01
O 2.85 -1.34 0.17
H 1.16 1.29 1.08
H 3.04 -2.16 0.65
SMILES: C/C(=C/C1CC1)CC(=O)O

29
C12H15NO
C 0.07 -0.96 -0.29
H 1.80 4.79 -1.44
C -1.22 -3.54 2.74
H 2.50 0.59 -1.00
C 1.83 1.41 -1.24
C 0.02 -0.30 -1.65
C -0.71 -0.28 0.80
N 0.69 -2.04 -0.03
O -2.49 -2.43 1.06
H -0.55 4.32 -2.09
H 1.16 -2.39 -0.87
H 0.62 -0.88 -2.35
H -1.13 -3.23 3.78
H -1.72 -0.08 0.43
C 2.29 2.71 -1.18
H -0.25 0.70 1.00
C 0.51 1.13 -1.61
H -1.36 1.99 -2.19
C -1.59 -2.37 1.87
C -0.78 -1.10 2.07
H -1.96 -4.33 2.64
H 0.22 -1.36 2.42
C 0.12 3.51 -1.85
C -0.33 2.19 -1.91
H -1.01 -0.31 -2.00
H -1.27 -0.54 2.86
H -0.24 -3.90 2.43
H 3.32 2.91 -0.90
C 1.44 3.77 -1.49
SMILES: CC(=O)CCC(=N)Cc1ccccc1

30
C10H15ClN2O2
O 0.10 -2.49 -0.54
H -0.26 0.64 2.61
C -2.15 -0.24 0.02
C 2.51 0.16 -0.47
C -0.19 -0.39 2.28
H 1.55 0.46 -2.35
Cl -1.17 2.63 1.02
C -3.06 0.16 -1.13
H -3.16 1.24 -1.21
C 0.27 -0.47 0.82
N 3.65 0.67 -0.10
H -2.18 -1.32 0.14
H 1.84 -1.23 -1.95
H -2.68 -0.22 -2.08
C -0.69 0.17 -0.21
H 3.19 -0.18 -2.44
H -1.08 2.03 -1.23
H 0.51 1.97 -0.46
C -0.53 1.68 -0.36
O 3.55 0.91 1.24
H -4.06 -0.25 -0.99
C 2.26 -0.22 -1.89
H -0.40 -0.23 -1.18
H -1.17 -0.86 2.40
H 0.91 -2.55 1.30
H 0.52 -0.90 2.92
C 1.67 0.07 0.69
N 2.33 0.53 1.71
H -2.51 0.21 0.94
C 0.43 -1.96 0.50
SMILES: CC[C@@H](CCl)[C@@](C)(C=O)c1nonc1C

32
C14H16O2
C -0.72 -1.86 -0.09
H 1.51 3.01 3.33
C -1.30 -3.12 -0.12
C -2.36 -1.08 -1.67
H 3.23 1.69 -0.42
C -0.64 0.52 -0.87
C -1.24 -0.82 -0.87
H 4.13 3.76 1.84
C -3.05 -4.74 -0.93
C -2.93 -2.34 -1.70
H 2.81 3.40 -0.20
C 0.63 0.79 -0.43
O 0.48 3.09 -0.91
H -2.77 -0.28 -2.27
H 0.13 -1.68 0.56
H -0.88 2.31 -1.31
H -3.84 -4.79 -0.18
O -1.42 1.47 -1.36
H -3.50 -4.96 -1.90
C 2.58 2.20 1.56
C -2.41 -3.38 -0.92
H -3.78 -2.53 -2.33
H 2.43 1.19 1.91
H 1.26 -0.00 -0.07
C 1.15 2.14 -0.47
H -2.33 -5.52 -0.70
C 3.52 3.04 2.37
H 3.99 2.59 3.23
C 2.04 3.29 2.43
H -0.89 -3.91 0.49
H 1.65 4.17 1.93
C 2.54 2.38 0.06
SMILES: Cc1ccc(/C(O)=C/C(=O)CC2CC2)cc1